Computed conformers of CC[C@@H]1CCC[C@H]1Br (gas phase, atoms numbered as in the SMILES, hydrogens last, machine-learned potential, ±0.1 kcal/mol)

| conformer | shape | relative energy (kcal/mol) |
| --- | --- | --- |
| 1 | C1-C2-C3-C4 -64° | 0.00 |
| 2 | C1-C2-C3-C4 -77° | 0.72 |
| 3 | C1-C2-C3-C4 68° | 0.94 |
| 4 | C1-C2-C3-C4 180° | 1.06 |
| 5 | C1-C2-C3-C4 57° | 1.89 |